Tautomers (computed, isolated molecules, 298.15 K, from a machine-learned potential, ±0.7 kcal/mol)

| tautomer A | tautomer B | ΔH (A to B) (kcal/mol) | ΔG (A to B) (kcal/mol) | B at equilibrium (%) |
| --- | --- | --- | --- | --- |
| C=C(O)Oc1cccc(OCc2ccccc2)c1 | CC(=O)Oc1cccc(OCc2ccccc2)c1 | -23.9 | -24.5 | >99 |
| C=C(O)c1cccc(OCC#N)c1 | CC(=O)c1cccc(OCC#N)c1 | -12.2 | -12.5 | >99 |